## Computed conformers (isolated molecules, atoms numbered as in the SMILES, hydrogens last, from a machine-learned potential, ±0.1 kcal/mol)

### CO[C@@H](O)c1c(C(F)(F)F)nsc1[P@](C)CS(C)(=O)=O

conformer  shape                                                                                         ΔE (kcal/mol)
1          C1-O2-C3-O4 68°; O2-C3-O4-H25 66°; O2-C3-C5-C6 119°; C5-C6-C7-F8 -177°; S12-C13-P14-C15 10°   0.00
2          C1-O2-C3-O4 67°; O2-C3-O4-H25 65°; O2-C3-C5-C6 118°; C5-C6-C7-F8 61°; S12-C13-P14-C15 10°     0.10
3          C1-O2-C3-O4 163°; O2-C3-O4-H25 65°; O2-C3-C5-C6 122°; C5-C6-C7-F8 59°; S12-C13-P14-C15 10°    2.29
4          C1-O2-C3-O4 64°; O2-C3-O4-H25 66°; O2-C3-C5-C6 -43°; C5-C6-C7-F8 -159°; S12-C13-P14-C15 -9°   2.29
5          C1-O2-C3-O4 173°; O2-C3-O4-H25 -60°; O2-C3-C5-C6 109°; C5-C6-C7-F8 56°; S12-C13-P14-C15 -24°  2.88

### OCCC1=CCC[C@@H]1Cc1ccccc1

conformer  shape                                                                                         ΔE (kcal/mol)
1          H16-O1-C2-C3 -42°; O1-C2-C3-C4 61°; C2-C3-C4-C5 -109°; C7-C8-C9-C10 62°; C8-C9-C10-C11 74°    0.00
2          H16-O1-C2-C3 -47°; O1-C2-C3-C4 62°; C2-C3-C4-C5 -102°; C7-C8-C9-C10 68°; C8-C9-C10-C11 74°    0.02
3          H16-O1-C2-C3 -45°; O1-C2-C3-C4 62°; C2-C3-C4-C5 -105°; C7-C8-C9-C10 163°; C8-C9-C10-C11 118°  0.44
4          H16-O1-C2-C3 52°; O1-C2-C3-C4 -65°; C2-C3-C4-C5 -12°; C7-C8-C9-C10 62°; C8-C9-C10-C11 74°     0.80
5          H16-O1-C2-C3 -63°; O1-C2-C3-C4 -176°; C2-C3-C4-C5 -114°; C7-C8-C9-C10 63°; C8-C9-C10-C11 77°  1.43

### CC(C)(C)c1csc(S(C)(=O)=O)n1

conformer  shape                               ΔE (kcal/mol)
1          C1-C2-C5-C6 0°; S7-C8-S9-C10 124°   0.00
2          C1-C2-C5-C6 0°; S7-C8-S9-C10 -180°  1.10

### C=C(CS[C@@H]1CCC[C@@H]2C[C@@H](N(C)P(C)C)CS[C@@H]21)n1cnnn1

conformer  shape                                                                                                                                                                                                                          ΔE (kcal/mol)
1          C1-C2-C3-S4 -100°; C2-C3-S4-C5 -128°; C3-S4-C5-C6 -165°; C10-C11-N12-C13 47°; C11-N12-P14-C15 -178°; S4 on C5 equatorial; C10 on C9 equatorial; S18 on C19 axial; C8 on C9 axial; N12 on C11 equatorial; C5 on C19 equatorial  0.00
2          C1-C2-C3-S4 -107°; C2-C3-S4-C5 -140°; C3-S4-C5-C6 51°; C10-C11-N12-C13 76°; C11-N12-P14-C15 76°; S4 on C5 equatorial; C10 on C9 equatorial; S18 on C19 axial; C8 on C9 axial; N12 on C11 equatorial; C5 on C19 equatorial      3.24
3          C1-C2-C3-S4 -10°; C2-C3-S4-C5 -73°; C3-S4-C5-C6 -77°; C10-C11-N12-C13 47°; C11-N12-P14-C15 -175°; S4 on C5 equatorial; C10 on C9 equatorial; S18 on C19 axial; C8 on C9 axial; N12 on C11 equatorial; C5 on C19 equatorial     4.15
4          C1-C2-C3-S4 112°; C2-C3-S4-C5 -59°; C3-S4-C5-C6 -68°; C10-C11-N12-C13 -84°; C11-N12-P14-C15 -108°                                                                                                                              5.28
5          C1-C2-C3-S4 10°; C2-C3-S4-C5 112°; C3-S4-C5-C6 60°; C10-C11-N12-C13 -91°; C11-N12-P14-C15 67°; S4 on C5 equatorial; C10 on C9 equatorial; S18 on C19 axial; C8 on C9 axial; N12 on C11 equatorial; C5 on C19 equatorial        8.69

### C=C(CS[C@@H]1CCC[C@@H]2C[C@H](N(C)P(C)C)CS[C@H]21)n1cnnn1

conformer  shape                                                                                                                                                                                                                                  ΔE (kcal/mol)
1          C1-C2-C3-S4 67°; C2-C3-S4-C5 73°; C3-S4-C5-C6 59°; C10-C11-N12-C13 81°; C11-N12-P14-C15 104°; S4 on C5 equatorial; C10 on C9 equatorial; S18 on C19 equatorial; C8 on C9 equatorial; N12 on C11 equatorial; C5 on C19 equatorial       0.00
2          C1-C2-C3-S4 -10°; C2-C3-S4-C5 -74°; C3-S4-C5-C6 -72°; C10-C11-N12-C13 -53°; C11-N12-P14-C15 -112°; S4 on C5 equatorial; C10 on C9 equatorial; S18 on C19 equatorial; C8 on C9 equatorial; N12 on C11 equatorial; C5 on C19 equatorial  1.15
3          C1-C2-C3-S4 -9°; C2-C3-S4-C5 -74°; C3-S4-C5-C6 -74°; C10-C11-N12-C13 -70°; C11-N12-P14-C15 -56°; S4 on C5 equatorial; C10 on C9 equatorial; S18 on C19 equatorial; C8 on C9 equatorial; N12 on C11 equatorial; C5 on C19 equatorial    2.24
4          C1-C2-C3-S4 -9°; C2-C3-S4-C5 -74°; C3-S4-C5-C6 -74°; C10-C11-N12-C13 -62°; C11-N12-P14-C15 111°; S4 on C5 equatorial; C10 on C9 equatorial; S18 on C19 equatorial; C8 on C9 equatorial; N12 on C11 equatorial; C5 on C19 equatorial    2.28
5          C1-C2-C3-S4 -23°; C2-C3-S4-C5 -82°; C3-S4-C5-C6 171°; C10-C11-N12-C13 -58°; C11-N12-P14-C15 109°; S4 on C5 equatorial; C10 on C9 equatorial; S18 on C19 equatorial; C8 on C9 equatorial; N12 on C11 equatorial; C5 on C19 equatorial   2.99

### C=C(CS[C@@H]1CCC[C@H]2C[C@@H](N(C)P(C)C)CS[C@@H]21)n1cnnn1

conformer  shape                                                                                                                                                                                                                              ΔE (kcal/mol)
1          C1-C2-C3-S4 -103°; C2-C3-S4-C5 -82°; C3-S4-C5-C6 -63°; C10-C11-N12-C13 49°; C11-N12-P14-C15 -56°; S4 on C5 axial; C10 on C9 equatorial; S18 on C19 equatorial; C8 on C9 equatorial; N12 on C11 equatorial; C5 on C19 equatorial    0.00
2          C1-C2-C3-S4 96°; C2-C3-S4-C5 79°; C3-S4-C5-C6 -147°; C10-C11-N12-C13 -153°; C11-N12-P14-C15 108°; S4 on C5 axial; C10 on C9 equatorial; S18 on C19 equatorial; C8 on C9 equatorial; N12 on C11 equatorial; C5 on C19 equatorial    0.70
3          C1-C2-C3-S4 -116°; C2-C3-S4-C5 59°; C3-S4-C5-C6 -105°; C10-C11-N12-C13 -34°; C11-N12-P14-C15 101°; S4 on C5 axial; C10 on C9 equatorial; S18 on C19 equatorial; C8 on C9 equatorial; N12 on C11 equatorial; C5 on C19 equatorial   1.97
4          C1-C2-C3-S4 111°; C2-C3-S4-C5 -71°; C3-S4-C5-C6 -100°; C10-C11-N12-C13 47°; C11-N12-P14-C15 -174°; S4 on C5 axial; C10 on C9 equatorial; S18 on C19 equatorial; C8 on C9 equatorial; N12 on C11 equatorial; C5 on C19 equatorial   2.48
5          C1-C2-C3-S4 -107°; C2-C3-S4-C5 -103°; C3-S4-C5-C6 -87°; C10-C11-N12-C13 -37°; C11-N12-P14-C15 101°; S4 on C5 axial; C10 on C9 equatorial; S18 on C19 equatorial; C8 on C9 equatorial; N12 on C11 equatorial; C5 on C19 equatorial  2.48